**Bond dissociation enthalpies of NC(=O)N1CCOC(Br)C1, computed (gas phase, 298.15 K, some bonds left out, ±2 kJ/mol)**

{"bond": "C-Br", "radicals_formed": "NC(=O)N1C[CH]OCC1 + [Br]", "bond_dissociation_enthalpy_kj_per_mol": 298.6}
{"bond": "C-N", "radicals_formed": "N[C]=O + BrC1C[N]CCO1", "bond_dissociation_enthalpy_kj_per_mol": 379.2}
{"bond": "C-H", "radicals_formed": "NC(=O)N1[CH]COC(Br)C1 + [H]", "bond_dissociation_enthalpy_kj_per_mol": 392.4}
{"bond": "C-N", "radicals_formed": "[NH2] + O=[C]N1CCOC(Br)C1", "bond_dissociation_enthalpy_kj_per_mol": 404.1}
{"bond": "C-H", "radicals_formed": "NC(=O)N1CCO[C](Br)C1 + [H]", "bond_dissociation_enthalpy_kj_per_mol": 414.5}
{"bond": "C-H", "radicals_formed": "NC(=O)N1C[CH]OC(Br)C1 + [H]", "bond_dissociation_enthalpy_kj_per_mol": 415.2}
{"bond": "N-H", "radicals_formed": "[NH]C(=O)N1CCOC(Br)C1 + [H]", "bond_dissociation_enthalpy_kj_per_mol": 448.4}